Enthalpies of isomers, calculated (isolated molecules, 298.15 K)

C7H14O (±0.008 eV)

isomer,ΔH relative to the lowest isomer listed (eV)
CC(C)[C@@H]1CC[C@@H]1O,0.094
CC(C)[C@@H]1CC[C@H]1O,0.000

C13H15ClN2O2S (±0.013 eV)

isomer,ΔH relative to the lowest isomer listed (eV)
COc1ccc(/C=C/[C@@H]2S[C@@H](C(N)=O)N[C@@H]2Cl)cc1,0.064
COc1ccc(/C=C/[C@@H]2S[C@H](C(N)=O)N[C@H]2Cl)cc1,0.035
COc1ccc(/C=C/[C@@H]2S[C@H](C(N)=O)N[C@@H]2Cl)cc1,0.017
COc1ccc(/C=C/[C@@H]2S[C@@H](C(N)=O)N[C@H]2Cl)cc1,0.000

C11H19Br (±0.01 eV)

isomer,ΔH relative to the lowest isomer listed (eV)
Br[C@@H]1CCCC[C@H]2CCCC[C@H]21,0.095
Br[C@@H]1CCCC[C@H]2CCCC[C@@H]21,0.070
Br[C@@H]1CCCC[C@@H]2CCCC[C@@H]21,0.061
Br[C@@H]1CCCC[C@@H]2CCCC[C@H]21,0.000

C7H15BO4 (±0.02 eV)

isomer,ΔH relative to the lowest isomer listed (eV)
OB(O)COCOCC1CCC1,2.170
OB(O)[C@@H](O)[C@H](O)CC1CCC1,1.422
OC[C@@H]1C[C@H](O)CC[C@H]1B(O)O,0.461
CC(C)(C)CC(=O)[C@@H](O)B(O)O,0.293
CC(C)(C)CC(=O)OCB(O)O,0.061
CC(=O)O[C@@H](CC(C)C)B(O)O,0.000

C9H14O2 (±0.009 eV)

isomer,ΔH relative to the lowest isomer listed (eV)
C=CC/C=C/OCC(=C)OC,0.009
C=CC/C=C\OCC(=C)OC,0.000

C5H11FN2 (±0.008 eV)

isomer,ΔH relative to the lowest isomer listed (eV)
CN(C)[C@@H]1N[C@H]1CF,0.030
CN(C)[C@@H]1N[C@@H]1CF,0.000

C6H14N2 (±0.016 eV)

isomer,ΔH relative to the lowest isomer listed (eV)
CN(C)/C=C/N(C)C,1.834
C=CN(C)CN(C)C,1.697
CN(C)/C=C/CCN,1.379
CCN(C)/C=C/CN,1.341
NC[C@@H](N)CC1CC1,1.293
CC(C)C/N=C/CN,0.881
CC(C)(C)C/N=C/N,0.297
CC(C)(C)CC(=N)N,0.000

C9H16O3 (±0.02 eV)

isomer,ΔH relative to the lowest isomer listed (eV)
COCC(=O)O[C@@H](C)CC1CC1,1.686
C=CC[C@@H](C)OC(=O)CCOC,1.305
C=CC[C@@H](C)OC(=O)CCCO,0.851
CC(=O)CCOC(=O)CC(C)C,0.092
CC(=O)COC(=O)CC(C)(C)C,0.073
CCCC(=O)O[C@@H](C)CC(C)=O,0.000